Geometry and vibrations of O=C(/C=C/c1ccccc1)OCO, C10H10O3 (computed, gas phase, Å, at the energy minimum)

23
C10H10O3
C 0.237 0.002 0.976
H -1.968 0.630 -2.283
C -0.063 0.024 -1.510
H 0.970 -0.376 -5.230
H -1.527 0.511 0.021
O -0.982 -0.679 4.950
C 1.227 -0.403 -1.851
H -1.758 -0.444 4.431
H 1.270 -0.311 0.955
H 2.591 -0.877 -3.428
C 0.004 0.221 4.604
O 0.526 -0.018 3.284
C -0.969 0.301 -2.537
H -1.316 0.378 -4.651
C -0.500 0.194 -0.126
C -0.359 0.225 2.302
C 0.680 -0.264 -4.195
C -0.603 0.159 -3.870
H -0.348 1.252 4.634
O -1.499 0.579 2.515
C 1.593 -0.546 -3.180
H 0.849 0.069 5.264
H 1.945 -0.627 -1.075

Vibrational wavenumbers, cm⁻¹: 26, 50, 78, 94, 150, 166, 228, 272, 281, 335, 407, 474, 493, 534, 572, 614, 628, 695, 727, 758, 786, 845, 854, 885, 935, 944, 990, 1006, 1014, 1018, 1019, 1050, 1078, 1101, 1134, 1175, 1198, 1210, 1229, 1309, 1316, 1337, 1354, 1366, 1422, 1462, 1486, 1521, 1534, 1627, 1650, 1690, 1755, 3073, 3162, 3177, 3178, 3185, 3194, 3202, 3211, 3213, 3792
Zero-point energy: 114.8 kcal/mol
Entropy at 298.15 K (vibrations below 60 cm^-1 counted as 60): 451.9 J/(mol K)
Rotational constants (GHz): 3.168, 0.279, 0.261